Conformers of CC(=O)C[C@H]1N[C@H]1CN, computed (gas phase, atoms numbered as in the SMILES, hydrogens last, from a machine-learned potential, ±0.004 eV):

conformer	shape	relative energy (eV)
1	C1-C2-C4-C5 -165°; C2-C4-C5-N6 91°; N6-C7-C8-N9 -77°; C7-C8-N9-H20 -179°	0.000
2	C1-C2-C4-C5 -86°; C2-C4-C5-N6 -160°; N6-C7-C8-N9 159°; C7-C8-N9-H20 -76°; hydrogen bond N9-H···O3 2.21 Å	0.000
3	C1-C2-C4-C5 -89°; C2-C4-C5-N6 78°; N6-C7-C8-N9 157°; C7-C8-N9-H20 -68°	0.018
4	C1-C2-C4-C5 -167°; C2-C4-C5-N6 84°; N6-C7-C8-N9 26°; C7-C8-N9-H20 -48°	0.018
5	C1-C2-C4-C5 -167°; C2-C4-C5-N6 95°; N6-C7-C8-N9 149°; C7-C8-N9-H20 177°	0.041